Reaction thermochemistry, calculated (isolated molecules, 298.15 K, ±0.6 kcal/mol)

| reaction | ΔH (kcal/mol) | Gibbs energy of reaction (kcal/mol) |
| --- | --- | --- |
| OCCc1cnccn1 -> C=Cc1cnccn1 + O | 8.7 | -2.8 |
| OCCc1cnccn1 + ClCl -> OCCc1nccnc1Cl + Cl | -30.3 | -29.7 |
| OCCc1cnccn1 + C -> CCc1cnccn1 + CO | 7.6 | 4.8 |
| OCCc1cnccn1 + ClCl -> OC(Cl)Cc1cnccn1 + Cl | -35.1 | -34.2 |
| OCCc1cnccn1 + O[N+](=O)[O-] -> O=[N+]([O-])c1cncc(CCO)n1 + O | -26.6 | -25.3 |
| OCCc1cnccn1 + ClCl -> OCCc1cncc(Cl)n1 + Cl | -29.8 | -29.3 |
| OCCc1cnccn1 + ClCl -> OCC(Cl)c1cnccn1 + Cl | -28.2 | -27.6 |
| OCCc1cnccn1 + O[N+](=O)[O-] -> O=[N+]([O-])c1cnc(CCO)cn1 + O | -26.1 | -24.9 |